Bond dissociation enthalpy by substituent (computed, isolated molecules, 298.15 K, from a machine-learned potential, ±2 kJ/mol)

substituent: molecule | product | bond dissociation enthalpy (kJ/mol)
carboxy: CC(=O)OCCCCC(=O)O | CC(=O)O[CH]CCCC(=O)O + [H] | 403
nitroamino: CC(=O)OCCCCN[N+](=O)[O-] | CC(=O)O[CH]CCCN[N+](=O)[O-] + [H] | 405
hydroxy: CC(=O)OCCCCO | CC(=O)O[CH]CCCO + [H] | 408
azido: CC(=O)OCCCCN=[N+]=[N-] | CC(=O)O[CH]CCCN=[N+]=[N-] + [H] | 408
phenyl: CC(=O)OCCCCc1ccccc1 | CC(=O)O[CH]CCCc1ccccc1 + [H] | 409
methoxycarbonyl: COC(=O)CCCCOC(C)=O | COC(=O)CCC[CH]OC(C)=O + [H] | 409
vinyl: C=CCCCCOC(C)=O | C=CCCC[CH]OC(C)=O + [H] | 409
dimethylamino: CC(=O)OCCCCN(C)C | CC(=O)O[CH]CCCN(C)C + [H] | 409
methyl: CCCCCOC(C)=O | CCCC[CH]OC(C)=O + [H] | 409
methylsulfonyloxy: CC(=O)OCCCCOS(C)(=O)=O | CC(=O)O[CH]CCCOS(C)(=O)=O + [H] | 409
dimethoxyphosphoryloxy: COP(=O)(OC)OCCCCOC(C)=O | COP(=O)(OC)OCCC[CH]OC(C)=O + [H] | 409
chloro: CC(=O)OCCCCCl | CC(=O)O[CH]CCCCl + [H] | 410
bromo: CC(=O)OCCCCBr | CC(=O)O[CH]CCCBr + [H] | 410
trifluoromethyl: CC(=O)OCCCCC(F)(F)F | CC(=O)O[CH]CCCC(F)(F)F + [H] | 410
amino: CC(=O)OCCCCN | CC(=O)O[CH]CCCN + [H] | 410
tert-butyl: CC(=O)OCCCCC(C)(C)C | CC(=O)O[CH]CCCC(C)(C)C + [H] | 410
ethynyl: C#CCCCCOC(C)=O | C#CCCC[CH]OC(C)=O + [H] | 410
cyclopropyl: CC(=O)OCCCCC1CC1 | CC(=O)O[CH]CCCC1CC1 + [H] | 410
isopropyl: CC(=O)OCCCCC(C)C | CC(=O)O[CH]CCCC(C)C + [H] | 410
ethyl: CCCCCCOC(C)=O | CCCCC[CH]OC(C)=O + [H] | 411
H: CCCCOC(C)=O | CCC[CH]OC(C)=O + [H] | 411
mercapto: CC(=O)OCCCCS | CC(=O)O[CH]CCCS + [H] | 411
formyl: CC(=O)OCCCCC=O | CC(=O)O[CH]CCCC=O + [H] | 411
methoxy: COCCCCOC(C)=O | COCCC[CH]OC(C)=O + [H] | 411
aminomethyl: CC(=O)OCCCCCN | CC(=O)O[CH]CCCCN + [H] | 411
fluoro: CC(=O)OCCCCF | CC(=O)O[CH]CCCF + [H] | 411
methylthio: CSCCCCOC(C)=O | CSCCC[CH]OC(C)=O + [H] | 411
diazomethyl: CC(=O)OCCCCC=[N+]=[N-] | CC(=O)O[CH]CCCC=[N+]=[N-] + [H] | 411
acetoxy: CC(=O)OCCCCOC(C)=O | CC(=O)O[CH]CCCOC(C)=O + [H] | 412
hydroperoxy: CC(=O)OCCCCOO | CC(=O)O[CH]CCCOO + [H] | 412
nitrooxy: CC(=O)OCCCCO[N+](=O)[O-] | CC(=O)O[CH]CCCO[N+](=O)[O-] + [H] | 412
acetyl: CC(=O)CCCCOC(C)=O | CC(=O)CCC[CH]OC(C)=O + [H] | 412
cyano: CC(=O)OCCCCC#N | CC(=O)O[CH]CCCC#N + [H] | 413
carbamoyl: CC(=O)OCCCCC(N)=O | CC(=O)O[CH]CCCC(N)=O + [H] | 415
nitro: CC(=O)OCCCC[N+](=O)[O-] | CC(=O)O[CH]CCC[N+](=O)[O-] + [H] | 415
benzyl: CC(=O)OCCCCCc1ccccc1 | CC(=O)O[CH]CCCCc1ccccc1 + [H] | 416
methylsulfonyl: CC(=O)OCCCCS(C)(=O)=O | CC(=O)O[CH]CCCS(C)(=O)=O + [H] | 417
hydroxymethyl: CC(=O)OCCCCCO | CC(=O)O[CH]CCCCO + [H] | 420
acetamido: CC(=O)NCCCCOC(C)=O | CC(=O)NCCC[CH]OC(C)=O + [H] | 422